# Conformers of Cc1ccc(CC(=O)/N=C\C(F)F)cc1, computed (gas phase, atoms numbered as in the SMILES, hydrogens last, ±0.1 kcal/mol)

conformer,shape,relative energy (kcal/mol)
1,C4-C5-C6-C7 -99°; C5-C6-C7-O8 -106°; C6-C7-N9-C10 -106°; N9-C10-C11-F12 -120°,0.00
2,C4-C5-C6-C7 77°; C5-C6-C7-O8 -106°; C6-C7-N9-C10 -107°; N9-C10-C11-F12 -119°,0.04
3,C4-C5-C6-C7 -87°; C5-C6-C7-O8 153°; C6-C7-N9-C10 122°; N9-C10-C11-F12 -44°,1.83
4,C4-C5-C6-C7 87°; C5-C6-C7-O8 -17°; C6-C7-N9-C10 -115°; N9-C10-C11-F12 169°,1.98